## Reaction energies, computed (gas phase, 298.15 K, ±0.4 to 1 kcal/mol)

reaction: heat of reaction (kcal/mol), ΔG (kcal/mol)
- ClCN=CCBr + C -> CBr + CC=NCCl: 1.6, 0.2
- ClCN=CCBr + [H][H] -> ClCNCCBr: -28.4, -19.2
- ClCN=CCBr + Cl -> ClCC=NCCl + Br: 2.7, 2.6
- ClCN=CCBr + ClCl -> ClC(Cl)N=CCBr + Cl: -26.4, -25.9
- ClCN=CCBr + C -> C=NCCl + CCBr: 6.5, 4.7
- ClCN=CCBr + O -> OCN=CCBr + Cl: 1.9, 2.3
- ClCN=CCBr + N -> NCC=NCCl + Br: 3.2, 3.5
- ClCN=CCBr + ClCl -> ClCN=CC(Cl)Br + Cl: -25.0, -24.3
- CC(=O)c1ccc(F)nn1 + C -> CC + O=Cc1ccc(F)nn1: 10.5, 10.0
- CC(=O)c1ccc(F)nn1 + O -> CC(O)(O)c1ccc(F)nn1: -4.6, 7.4
- CC(=O)c1ccc(F)nn1 + CN -> CN=C(C)c1ccc(F)nn1 + O: -2.3, -1.3
- CC(=O)c1ccc(F)nn1 + CO -> COC(C)(O)c1ccc(F)nn1: -9.0, 4.5
- CC(=O)c1ccc(F)nn1 + [H][H] -> CC(O)c1ccc(F)nn1: -13.9, -4.8
- CC(=O)c1ccc(F)nn1 + ClCl -> CC(=O)c1cc(Cl)c(F)nn1 + Cl: -25.6, -25.0
- CC(=O)c1ccc(F)nn1 + C -> CC=O + Cc1ccc(F)nn1: 8.9, 6.4
- CC(=O)c1ccc(F)nn1 + NO -> CC(=NO)c1ccc(F)nn1 + O: -11.5, -10.0
- CCCNC(=O)OCC1CC1 + ClCl -> CCCNC(=O)OCC1CC1Cl + Cl: -28.6, -27.8
- CCCNC(=O)OCC1CC1 + [H][H] -> CCCNC(=O)OCC(C)C: -37.7, -30.3
- CCCNC(=O)OCC1CC1 + ClCl -> CCC(Cl)NC(=O)OCC1CC1 + Cl: -32.3, -31.6
- CCCNC(=O)OCC1CC1 + C -> CC1CC1 + CCCNC(=O)OC: 6.0, 2.9
- CCCNC(=O)OCC1CC1 + [H][H] -> CCCCOC(=O)NCCC: -35.5, -28.6
- CCCNC(=O)OCC1CC1 + C -> CCC + CNC(=O)OCC1CC1: 5.1, 2.4
- CCCNC(=O)OCC1CC1 + O -> CCCNC(=O)O + OCC1CC1: 3.8, 1.6
- CCCNC(=O)OCC1CC1 + O -> CCCN + O=C(O)OCC1CC1: 9.3, 7.7
- C[Si](C)(C)C1CCC(c2ccncc2)C1=O + O[N+](=O)[O-] -> C[Si](C)(C)C1CCC(c2ccncc2[N+](=O)[O-])C1=O + O: -27.9, -26.0
- C[Si](C)(C)C1CCC(c2ccncc2)C1=O + O[N+](=O)[O-] -> C[Si](C)(C)C1CCC(c2ccnc([N+](=O)[O-])c2)C1=O + O: -29.6, -27.8
- C[Si](C)(C)C1CCC(c2ccncc2)C1=O + C#N -> C[Si](C)(C)C1CCC(c2ccncc2)C1(O)C#N: -8.7, 2.2
- C[Si](C)(C)C1CCC(c2ccncc2)C1=O + ClCl -> C[Si](C)(C)C1(Cl)CCC(c2ccncc2)C1=O + Cl: -27.8, -27.7
- C[Si](C)(C)C1CCC(c2ccncc2)C1=O + CO -> COC1(O)C(c2ccncc2)CCC1[Si](C)(C)C: -4.2, 8.8
- C[Si](C)(C)C1CCC(c2ccncc2)C1=O + ClCl -> C[Si](C)(C)C1CCC(c2ccnc(Cl)c2)C1=O + Cl: -31.0, -30.1
- C[Si](C)(C)C1CCC(c2ccncc2)C1=O + [H][H] -> C[Si](C)(C)C1CCC(c2ccncc2)C1O: -10.3, -2.1
- C[Si](C)(C)C1CCC(c2ccncc2)C1=O + CN -> CN=C1C(c2ccncc2)CCC1[Si](C)(C)C + O: 0.1, 1.2
- CCCOC(=O)C(N)Br + C -> CCC + COC(=O)C(N)Br: 6.2, 4.1
- CCCOC(=O)C(N)Br + ClCl -> CCC(Cl)OC(=O)C(N)Br + Cl: -28.9, -28.2
- CCCOC(=O)C(N)Br + N -> CCCOC(=O)C(N)N + Br: 5.1, 5.4
- CCCOC(=O)C(N)Br + Cl -> CCCOC(=O)C(N)Cl + Br: 3.0, 2.7
- CCCOC(=O)C(N)Br + C -> CC(N)Br + CCCOC=O: 5.7, 3.2
- CCCOC(=O)C(N)Br + O -> CCCO + NC(Br)C(=O)O: 6.4, 4.5
- CCCOC(=O)C(N)Br + ClCl -> NC(Br)C(=O)OCCCCl + Cl: -28.2, -27.4
- CC(C)COC(=O)C(O)C(C)(C)C -> CC(C)COC(=O)C(=O)C(C)(C)C + [H][H]: 22.6, 13.2
- CC(C)COC(=O)C(O)C(C)(C)C + C -> CC + CC(C)COC(=O)C(O)C(C)C: 3.5, 2.2
- CC(C)COC(=O)C(O)C(C)(C)C + ClCl -> CC(C)COC(=O)C(O)C(C)(C)CCl + Cl: -28.0, -27.1
- CC(C)COC(=O)C(O)C(C)(C)C + O -> CC(C)(C)C(O)C(=O)O + CC(C)CO: 5.9, 4.0
- CC(C)COC(=O)C(O)C(C)(C)C + ClCl -> CC(C)(Cl)COC(=O)C(O)C(C)(C)C + Cl: -32.1, -31.0
- CC(C)COC(=O)C(O)C(C)(C)C + C -> CC(C)C + CC(C)COC(=O)C(C)O: 4.1, 1.6